# Computed enthalpies of isomers (gas phase, 298.15 K)

## C5H7NO2S (±0.018 eV)

isomer,relative enthalpy (eV)
C=C/C=N/OC(=O)CS,2.072
O=C(C[C@H]1CO1)/N=C\S,1.603
CS/C=N/C(=O)CC=O,0.638
CC(=O)/C=N/C(=O)CS,0.623
CSCC(=O)OCC#N,0.380
CC(=O)CC(=O)/N=C/S,0.356
CSCOC(=O)CC#N,0.254
N#CCCC(=O)OCS,0.000

## C11H12OSi (±0.02 eV)

isomer,relative enthalpy (eV)
Cc1ccc(-c2ccc([SiH3])o2)cc1,0.030
c1ccc(C[SiH2]c2ccco2)cc1,0.000

## C10H13NOS (±0.01 eV)

isomer,relative enthalpy (eV)
C=C(C#N)[C@H]1SCO[C@@H]2CCC[C@@H]21,0.131
C=C(C#N)[C@H]1SCO[C@@H]2CCC[C@H]21,0.118
C=C(C#N)[C@H]1SCO[C@H]2CCC[C@@H]21,0.049
C=C(C#N)[C@H]1SCO[C@H]2CCC[C@H]21,0.000

## C12H11ClO3 (±0.011 eV)

isomer,relative enthalpy (eV)
CC(=O)O/C=C\C(=O)Cc1ccc(Cl)cc1,0.065
CC(=O)O/C=C/C(=O)Cc1ccc(Cl)cc1,0.000

## C6H13O3P (±0.02 eV)

isomer,relative enthalpy (eV)
CP(C)COC(=O)CCO,2.787
CP(C)CC(=O)OCCO,2.702
C/C=C/CP(=O)(OC)OC,1.030
C=CCCCCP(=O)(O)O,0.102
CCC/C=C/CP(=O)(O)O,0.000

## C7H12N2O (±0.009 eV)

isomer,relative enthalpy (eV)
CN(C)[C@H]1C[C@@H](C#N)CO1,0.014
CN(C)[C@H]1C[C@H](C#N)CO1,0.000

## C3H5BrO4S (±0.008 eV)

isomer,relative enthalpy (eV)
O=S(=O)(O)O/C=C/CBr,0.068
O=S(=O)(O)O/C=C\CBr,0.000

## C10H24NO2PSi (±0.011 eV)

isomer,relative enthalpy (eV)
CP(C)[C@H]1CC[C@H]([Si@@](C)(CO)CNO)C1,0.022
CP(C)[C@H]1CC[C@@H]([Si@](C)(CO)CNO)C1,0.018
CP(C)[C@H]1CC[C@H]([Si@](C)(CO)CNO)C1,0.012
CP(C)[C@H]1CC[C@@H]([Si@@](C)(CO)CNO)C1,0.000